Reaction energies (computed, gas phase, 298.15 K, ±0.9 kcal/mol):

| reaction | ΔH (kcal/mol) |
| --- | --- |
| CC(=O)Oc1cccc(NCC2CC2)c1 + O[N+](=O)[O-] → CC(=O)Oc1cc(NCC2CC2)ccc1[N+](=O)[O-] + O | -29.2 |
| CC(=O)Oc1cccc(NCC2CC2)c1 + ClCl → CC(=O)Oc1cccc(NC(Cl)C2CC2)c1 + Cl | -33.6 |